## Geometry (calculated, isolated molecules, Å, at the energy minimum)

24
C8H12O3S
O 1.851 -1.163 -0.274
C -1.794 1.389 1.428
H 1.583 1.353 -3.071
H 0.192 -2.092 0.551
S 0.267 -2.249 -2.187
H 3.199 0.864 -3.821
H -1.717 -0.718 0.784
H 0.864 0.794 1.434
H 0.545 -0.049 -1.429
H -2.255 1.833 0.541
C -1.092 0.117 1.081
H -1.106 2.135 1.824
O -3.386 0.125 2.734
C 0.230 -0.035 1.135
H -4.076 2.145 3.510
C -2.910 1.182 2.417
C 1.267 -0.866 -1.514
H 1.527 -1.659 1.634
H 1.306 -3.072 -2.373
H 3.178 -1.214 -2.519
C 0.922 -1.317 0.797
O -3.352 2.358 2.908
C 2.388 0.634 -3.147
C 2.370 -0.496 -2.446

Structure: C=C[C@@H](S)OC/C=C/CC(=O)O

24
C8H12O3S
H 2.204 -2.039 -3.097
C -1.352 2.271 0.789
H -2.190 -1.945 1.407
H 1.953 1.504 -0.423
C 1.253 -0.339 -2.298
H 0.770 0.613 -2.492
O -1.109 1.795 -0.442
C -1.052 1.308 1.932
S 2.471 0.368 0.064
O 0.027 -0.725 -0.339
H 1.649 -0.766 -4.317
C 1.342 -0.733 -0.863
H 0.009 1.055 1.880
C 1.724 -1.089 -3.289
C -0.101 -1.376 0.932
H -1.237 1.853 2.853
H 0.652 -0.972 1.614
H -2.932 0.184 2.179
H 0.086 -2.443 0.800
C -1.487 -1.124 1.438
C -1.899 0.071 1.871
H 1.779 -1.730 -0.760
O -1.761 3.387 0.955
H -0.799 0.871 -0.394

Structure: C=C[C@@H](S)OC/C=C\CC(=O)O

20
C5H9BrN2O3
H -1.735 -0.382 0.229
H 2.182 4.195 1.002
H -1.090 -0.045 -1.362
C -0.365 -1.845 -0.491
H -0.158 -4.108 -1.791
C 0.152 1.712 0.212
H -1.871 -4.500 -1.469
C 1.210 3.720 0.996
O 0.747 -2.227 -0.222
H -0.691 -4.424 -0.130
H 1.942 1.806 1.209
O -1.343 -2.628 -0.941
C -0.826 -0.416 -0.370
H 0.508 4.214 0.339
N 1.303 2.356 0.659
Br 0.505 4.031 2.825
O -0.829 2.318 -0.170
N 0.231 0.355 0.225
C -0.982 -4.009 -1.091
H 1.110 -0.123 0.341

Structure: COC(=O)CNC(=O)NCBr

31
C10H18O3
H 1.441 -0.492 -3.541
C 1.376 -0.867 -1.423
C 0.256 1.780 1.960
H -0.286 -2.333 0.398
H -0.512 1.063 -3.636
H -0.187 -1.022 3.171
H -2.417 0.652 0.985
H -1.109 2.674 2.902
C -0.561 -1.550 1.105
H 2.421 -1.177 -1.475
H 0.778 -1.780 -1.458
C 1.158 -0.130 -0.100
C 0.133 -1.763 2.441
H 1.218 -1.702 2.356
O -1.259 -0.151 -0.616
H 1.639 0.935 -2.546
H 1.815 -0.540 0.669
H -0.541 1.721 -1.161
H 1.320 1.754 1.807
C -0.403 0.332 -2.831
C -0.275 -0.198 0.435
H -1.640 -1.621 1.241
O -1.924 1.044 1.716
C -0.592 0.931 1.375
H 1.457 0.911 -0.233
C -1.087 0.876 -1.591
H -0.947 -0.564 -3.136
H -2.088 1.225 -1.844
O -0.149 2.739 2.839
C 1.072 0.004 -2.641
H -0.109 -2.750 2.832

Structure: CC[C@@]1(/C(O)=C/O)CCCCCO1

27
C12H12N2O
C 0.092 3.030 2.464
C 0.130 -2.584 -0.284
C -0.439 -1.362 0.023
C -1.168 -0.904 1.245
H -2.244 -0.900 1.057
N -0.262 -0.549 -1.052
C 0.699 -0.477 -3.278
C -0.739 0.472 1.692
C -1.185 2.837 1.954
C -1.596 1.562 1.571
H -2.595 1.413 1.179
C 0.662 -2.491 -1.592
H 0.148 -3.444 0.364
H -0.523 0.421 -1.132
H 1.820 -2.030 -4.030
H -0.988 -1.632 2.037
C 0.957 1.946 2.587
H 1.223 -0.162 2.285
H 1.165 -3.273 -2.136
O 0.337 0.681 -3.426
H 1.953 2.090 2.982
C 0.406 -1.211 -2.043
H 1.690 -0.637 -5.034
N 1.362 -1.166 -4.247
H 0.414 4.018 2.762
C 0.545 0.678 2.201
H -1.861 3.673 1.852

Structure: NC(=O)c1ccc(Cc2ccccc2)[nH]1

22
C7H13FSi
H -0.299 3.104 0.688
C 1.353 -0.054 -1.166
C -1.047 -1.198 0.630
C -1.446 -2.310 0.061
H -0.689 2.473 -0.912
H -0.985 -3.252 0.331
H 2.963 1.679 1.142
H 0.897 3.182 -0.605
H -3.294 -3.063 -0.730
H 2.533 0.137 1.884
H 1.757 -1.026 -0.879
H -1.092 0.291 2.046
H -2.980 -1.343 -1.070
H 1.790 1.630 2.456
C 2.140 1.103 1.567
H 2.140 0.499 -1.682
C -0.621 -0.072 1.136
Si 0.764 0.893 0.323
C 0.106 2.568 -0.172
H 0.542 -0.230 -1.873
F -2.001 -2.685 -2.208
C -2.527 -2.327 -0.967

Structure: C[Si](C)(C)C=C=CCF